Calculated forces (±0.009 eV/Å), one bond to hydrogen stretched or pressed. Atoms in the order of the SMILES, hydrogens last

molecule	bond	relaxed length (Å)	length (Å)	force on H, away from its neighbour (eV/Å)	energy above the relaxed shape (eV)
CN(C)CC(=O)/N=C/c1ccc(C(F)(F)F)cc1	C11–H29	1.080	1.296	-4.213	0.554
CC(=O)c1ccc(P(C)C)o1	C9–H17	1.089	1.001	3.700	0.147
C/N=C(\C[N+](=O)[O-])c1ccc(C)cc1	C9–H20	1.081	0.951	6.718	0.385
O=C(O)[C@H](Cl)Cc1cccs1	C10–H18	1.077	0.949	6.812	0.386